# Geometry (calculated, isolated molecules, Å, at the energy minimum)

35
C11H21FN2
C 1.913 1.290 2.645
C -1.862 -1.928 -2.777
H 0.099 -0.656 1.597
H 2.858 0.369 0.901
H -0.004 3.860 0.800
C 2.095 0.126 1.644
H -3.340 -2.626 -1.304
H -0.931 0.187 -1.254
N 0.721 2.185 -0.082
H 2.415 -0.795 2.129
F -1.754 -3.838 -1.388
C 0.138 1.369 0.981
H -0.601 3.527 -0.681
H 2.654 2.070 2.469
H -0.941 1.359 0.811
H 0.234 -2.325 -2.484
C -1.564 -1.687 -0.381
H -1.972 -2.642 -3.591
H -0.213 1.369 3.103
H 1.502 -0.134 -1.051
C -2.265 -2.534 -1.446
C 0.735 -0.045 0.948
C -0.433 -1.460 -2.517
H -0.056 -0.770 -3.270
N 0.245 3.528 -0.128
H 0.415 2.905 2.542
C 0.816 -0.703 -0.420
H -2.280 -1.082 0.175
C 0.488 1.826 2.402
H 1.724 2.245 0.038
H 1.242 -1.705 -0.306
H -2.505 -1.068 -2.981
H -1.087 -2.364 0.329
C -0.524 -0.820 -1.128
H 2.041 0.966 3.676
SMILES: NN[C@@H]1CCC[C@@H]1C[C@H]1CC[C@@H](F)C1

19
C6H9NO2S
C -0.198 0.922 -1.814
H -1.471 0.016 3.146
H -0.462 1.073 2.139
C -1.114 0.201 2.140
O 1.230 -1.771 0.798
H -2.916 0.938 -0.599
H 3.188 -0.414 -0.664
C 2.649 -1.103 -1.314
O -3.451 0.483 1.675
C -2.310 0.457 1.274
H -0.525 -0.646 1.789
H 2.550 -0.700 -2.320
S 1.016 -1.375 -0.620
N -2.082 0.708 -0.081
H 1.215 0.960 -0.012
H 3.152 -2.065 -1.340
H -0.105 1.247 -2.830
C 0.536 0.366 -0.627
C -0.899 0.704 -0.740
SMILES: CC(=O)NC1=C[C@@H]1[S@@](C)=O

26
C10H9NO5S
O 1.494 2.544 0.152
O 1.860 0.605 -2.353
H -2.687 -0.204 2.356
C 1.735 1.692 -2.846
O -1.454 -4.787 2.209
C -1.763 -2.106 2.034
H -1.925 1.845 1.531
C 0.170 -0.693 0.597
C -1.003 1.485 1.080
C 0.278 -2.069 0.720
H 1.848 3.698 -2.148
C 0.713 2.537 -0.765
H 2.518 1.189 -4.464
C -1.857 -0.726 1.900
C 1.114 2.895 -2.177
S -0.988 2.069 -0.632
H -0.156 1.977 1.558
H -2.497 -2.676 2.581
C -0.692 -2.751 1.440
C -0.896 -0.011 1.189
H 0.264 3.224 -2.775
H 0.913 -0.152 0.027
H 1.092 -2.613 0.269
O 2.135 1.995 -4.093
O 0.368 -4.758 1.038
N -0.585 -4.209 1.572
SMILES: O=C(O)CC(=O)SCc1ccc([N+](=O)[O-])cc1

18
C8H6N2OS
H 0.258 -2.822 0.499
C 0.774 -1.751 -1.225
C 0.530 2.708 -0.806
H 2.184 3.171 0.500
C -0.468 -0.726 0.792
C 0.051 0.604 0.379
C 1.112 1.279 0.917
H -0.246 -0.899 1.845
H -2.720 -0.555 0.713
N -1.860 -1.001 0.437
O -2.320 -2.801 -1.014
C -1.622 -2.073 -0.374
C 1.391 2.492 0.232
S -0.614 1.448 -0.963
N 1.471 -1.562 -2.128
C -0.095 -1.976 -0.087
H 1.672 0.918 1.766
H 0.502 3.546 -1.482
SMILES: N#C[C@@H]1C(=O)N[C@@H]1c1cccs1

18
C8H6N2OS
C -0.806 -0.733 -1.648
C 0.781 -1.608 2.380
C 0.813 -0.377 1.615
N -0.545 1.202 1.561
S 0.586 1.395 -1.365
H -1.236 1.934 1.584
N 0.721 -2.596 2.978
C -0.418 -0.337 -2.957
C -0.332 0.109 -0.680
H -0.696 -0.863 -3.857
O 0.985 1.497 3.332
C 0.504 0.934 2.395
H -1.289 -0.734 1.013
C -0.478 -0.041 0.790
C 0.341 0.797 -2.950
H -1.406 -1.603 -1.427
H 1.724 -0.304 1.026
H 0.752 1.327 -3.792
SMILES: N#C[C@@H]1C(=O)N[C@H]1c1cccs1